Computed geometry (gas phase, Å, at the energy minimum)

27
C10H11NO4S
C -1.8928 -1.0983 -1.4309
C -0.6026 -0.2987 -3.2641
H -2.3794 -0.9582 1.1225
H 0.9013 1.1553 -2.8391
H 1.3774 2.3491 2.7549
H 1.9126 -0.5925 1.5628
N -0.2972 -0.3065 -4.6965
C 2.6203 -0.2767 2.3256
H 3.2549 -1.1059 2.6254
C -1.6149 -1.1171 -2.7871
H 3.2303 0.5564 1.9789
O -0.9588 -1.0430 -5.4143
C 0.1264 0.5297 -2.4253
C -0.9571 0.2708 1.9147
H -1.3026 0.1082 2.9261
C -1.5369 -0.3299 0.8682
C -1.1768 -0.2788 -0.5449
C -0.1625 0.5383 -1.0692
O 0.1117 1.1113 1.7858
H -0.0215 1.8103 3.7312
O 0.7823 -0.8892 4.1170
H 0.3945 1.1871 -0.4144
H -2.1624 -1.7463 -3.4705
S 1.7149 0.2165 3.7927
O 0.6015 0.4241 -5.0899
H -2.6795 -1.7305 -1.0426
C 0.7170 1.5144 2.9831

Structure: C[S@](=O)CO/C=C\c1ccc([N+](=O)[O-])cc1

16
C6H9Br
Br -1.1475 1.8876 -1.9719
C 2.0589 -0.4459 -0.4575
C -0.7784 -0.7459 1.1584
H 1.7553 -0.5509 0.5792
H 1.3374 0.5633 -2.2836
H 2.2025 -1.4400 -0.8835
H 3.0274 0.0546 -0.4820
C 1.0681 0.3385 -1.2593
H -0.5181 1.4543 1.2220
H -2.4675 -0.4188 -0.2379
H -2.7098 0.3336 1.4050
C -0.0941 0.8037 -0.8005
H -0.6165 -0.8307 2.2223
H -0.4134 -1.5742 0.5710
C -0.6858 0.6272 0.5438
C -2.0184 -0.0562 0.6746

Structure: C/C=C(/Br)C1CC1